Vibrations of CO/C(=C/[Si](C)(C)C)C(F)(F)c1nc(C#CCl)nn1C, C12H16ClF2N3OSi (calculated, isolated molecules, harmonic)

Harmonic vibrations (cm^-1): 18, 24, 45, 59, 61, 77, 100, 111, 121, 131, 135, 140, 162, 179, 182, 188, 199, 210, 218, 233, 246, 252, 277, 287, 307, 323, 326, 347, 389, 420, 447, 454, 507, 549, 582, 618, 639, 665, 686, 702, 708, 725, 736, 768, 772, 781, 831, 834, 870, 872, 891, 904, 996, 1042, 1073, 1088, 1134, 1159, 1183, 1195, 1197, 1239, 1268, 1288, 1292, 1301, 1327, 1365, 1376, 1449, 1456, 1460, 1463, 1468, 1473, 1477, 1480, 1487, 1502, 1504, 1510, 1516, 1520, 1561, 1674, 2301, 3023, 3030, 3031, 3032, 3080, 3104, 3104, 3105, 3106, 3108, 3136, 3138, 3140, 3162, 3167, 3193
Zero-point energy: 168.4 kcal/mol
Entropy at 298.15 K (vibrations below 60 cm^-1 counted as 60): 679.4 J/(mol K)
Rotational constants (GHz): 0.359, 0.157, 0.127